## Calculated effects of one substituent (gas phase, 298.15 K, machine-learned potential, ±0.02 eV)

### Bond dissociation enthalpy

substituent: molecule | product | bond dissociation enthalpy (eV)
- carboxymethyl: CC(=O)c1ccc(CC(=O)O)cc1 | CC(=O)c1c[c]c(CC(=O)O)cc1 + [H] | 4.884
- hydroxymethyl: CC(=O)c1ccc(CO)cc1 | CC(=O)c1c[c]c(CO)cc1 + [H] | 4.893
- nitroamino: CC(=O)c1ccc(N[N+](=O)[O-])cc1 | CC(=O)c1c[c]c(N[N+](=O)[O-])cc1 + [H] | 4.919
- fluoro: CC(=O)c1ccc(F)cc1 | CC(=O)c1c[c]c(F)cc1 + [H] | 4.996
- nitro: CC(=O)c1ccc([N+](=O)[O-])cc1 | CC(=O)c1c[c]c([N+](=O)[O-])cc1 + [H] | 5.011

### Deprotonation enthalpy

substituent: molecule | product | deprotonation enthalpy (eV)
- methylthio: CSCC(O)(O)NC(C)=O | CSCC([O-])(O)NC(C)=O | 15.060
- trimethylsilyl: CC(=O)NC(O)(O)C[Si](C)(C)C | CC(=O)NC([O-])(O)C[Si](C)(C)C | 15.066
- H: CC(=O)NC(C)(O)O | CC(=O)NC(C)([O-])O | 15.219
- 4-aminophenyl: CC(=O)NC(O)(O)Cc1ccc(N)cc1 | CC(=O)NC([O-])(O)Cc1ccc(N)cc1 | 15.240
- 2-oxopropyl: CC(=O)CCC(O)(O)NC(C)=O | CC(=O)CCC([O-])(O)NC(C)=O | 15.255

### Imine formation with methylamine with CN

substituent: molecule | product | reaction enthalpy (eV)
- formyl: CC(C)(C)C(CC=O)CC=O | CN=CCC(CC=O)C(C)(C)C + O | -0.253
- H: CC(CC=O)C(C)(C)C | CN=CCC(C)C(C)(C)C + O | -0.194
- chloromethyl: CC(C)(C)C(CC=O)CCCl | CN=CCC(CCCl)C(C)(C)C + O | -0.188
- propynyl: CC#CCC(CC=O)C(C)(C)C | CC#CCC(CC=NC)C(C)(C)C + O | -0.173
- carboxy: CC(C)(C)C(CC=O)CC(=O)O | CN=CCC(CC(=O)O)C(C)(C)C + O | -0.160